**Calculated tautomers (gas phase, 298.15 K, ±0.02 to 0.04 eV)**

tautomer A	tautomer B	ΔH (A to B) (eV)	ΔG (A to B) (eV)
CCCNC(=O)CCCO	CCCNC(O)=CCCO	1.024	1.013
CCCNC(=O)CCCO	CCCN=C(O)CCCO	0.662	0.654
CC(=O)NCOC(=O)C(O)C(=O)O	C=C(O)NCOC(=O)C(O)C(=O)O	1.019	1.039
CC(=O)NCOC(=O)C(O)C(=O)O	C=C(O)NCOC(=O)C(=O)C(O)O	1.892	1.892
CC(=O)NCOC(=O)C(O)C(=O)O	CC(=O)NCOC(=O)C(=O)C(O)O	0.841	0.806
CC(=O)NCOC(=O)C(O)C(=O)O	C=C(O)NCOC(O)=C(O)C(=O)O	1.610	1.647
O=C(O)COC(=O)C(O)C(=O)O	O=C(O)C(=O)C(O)OC=C(O)O	1.786	1.768
O=C(O)COC(=O)C(O)C(=O)O	O=C(O)COC(O)C(=O)C(=O)O	0.857	0.825
O=C(O)COC(=O)C(O)C(=O)O	O=C(O)C(O)C(=O)OC=C(O)O	0.938	0.953
O=C(O)COC(=O)C(O)C(=O)O	O=C(OC=C(O)O)C(O)=C(O)O	1.631	1.594
CSC(C=O)S(=O)(=O)c1nc2nc(S(N)(=O)=O)c(Br)nc2[nH]1	CSC(=CO)S(=O)(=O)c1nc2nc(S(N)(=O)=O)c(Br)[nH]c-2n1	0.591	0.629
CSC(C=O)S(=O)(=O)c1nc2nc(S(N)(=O)=O)c(Br)nc2[nH]1	CSC(C=O)S(=O)(=O)c1nc2nc(S(N)(=O)=O)c(Br)[nH]c-2n1	0.719	0.710
CSC(C=O)S(=O)(=O)c1nc2nc(S(N)(=O)=O)c(Br)nc2[nH]1	CSC(=CO)S(=O)(=O)c1nc2nc(S(N)(=O)=O)c(Br)nc2[nH]1	-0.134	-0.091
CSC(C=O)S(=O)(=O)c1nc2nc(S(N)(=O)=O)c(Br)nc2[nH]1	CSC(C=O)S(=O)(=O)c1nc2nc(Br)c(S(N)(=O)=O)[nH]c-2n1	0.649	0.644